# Conformers (calculated, isolated molecules, atoms numbered as in the SMILES, hydrogens last, ±0.1 kcal/mol)

## C#CC[C@H]1C[C@H]1C(C)C

conformer	shape	ΔE (kcal/mol)
1	C2-C3-C4-C5 -161°; C5-C6-C7-C8 158°	0.00
2	C2-C3-C4-C5 84°; C5-C6-C7-C8 -83°	0.35

## C#CC[C@H]1C[C@H]1C(F)(F)F

conformer	shape	ΔE (kcal/mol)
1	C2-C3-C4-C5 89°; C5-C6-C7-F8 -99°	0.00
2	C2-C3-C4-C5 -155°; C5-C6-C7-F8 29°	0.40

## C#CC[C@H]1C[C@H]1C1CC1

conformer	shape	ΔE (kcal/mol)
1	C2-C3-C4-C5 -152°; C5-C6-C7-C8 -3°	0.00
2	C2-C3-C4-C5 83°; C5-C6-C7-C8 -70°	0.39
3	C2-C3-C4-C5 -152°; C5-C6-C7-C8 -119°	0.69
4	C2-C3-C4-C5 84°; C5-C6-C7-C8 -117°	0.91

## C#CC[C@H]1C[C@@H]1C1CC1

conformer	shape	ΔE (kcal/mol)
1	C2-C3-C4-C5 -154°; C5-C6-C7-C8 -59°	0.00
2	C2-C3-C4-C5 -36°; C5-C6-C7-C8 56°	0.03
3	C2-C3-C4-C5 -35°; C5-C6-C7-C8 -56°	0.23
4	C2-C3-C4-C5 83°; C5-C6-C7-C8 55°	0.34
5	C2-C3-C4-C5 -35°; C5-C6-C7-C8 -179°	0.41

## C#CC[C@H]1C[C@H]1CC#C

conformer	shape	ΔE (kcal/mol)
1	C2-C3-C4-C5 -149°; C5-C6-C7-C8 -85°	0.00
2	C2-C3-C4-C5 88°; C5-C6-C7-C8 -87°	0.72
3	C2-C3-C4-C5 -161°; C5-C6-C7-C8 159°	0.84

## C#CC[C@H]1C[C@@H]1CC#C

conformer	shape	ΔE (kcal/mol)
1	C2-C3-C4-C5 -36°; C5-C6-C7-C8 -36°	0.00
2	C2-C3-C4-C5 -35°; C5-C6-C7-C8 -153°	0.26
3	C2-C3-C4-C5 83°; C5-C6-C7-C8 -37°	0.59
4	C2-C3-C4-C5 83°; C5-C6-C7-C8 -155°	0.62
5	C2-C3-C4-C5 84°; C5-C6-C7-C8 84°	0.89